# Conformers, computed (gas phase, atoms numbered as in the SMILES, hydrogens last, machine-learned potential, ±0.004 eV)

## CNc1cnc(OC(F)(F)F)c(F)c1

conformer: shape, energy above the lowest (eV)
1: C1-N2-C3-C4 164°; N5-C6-O7-C8 -1°; C6-O7-C8-F9 62°, 0.000
2: C1-N2-C3-C4 -15°; N5-C6-O7-C8 -2°; C6-O7-C8-F9 -179°, 0.000
3: C1-N2-C3-C4 165°; N5-C6-O7-C8 -88°; C6-O7-C8-F9 -56°, 0.010
4: C1-N2-C3-C4 165°; N5-C6-O7-C8 86°; C6-O7-C8-F9 55°, 0.010
5: C1-N2-C3-C4 -14°; N5-C6-O7-C8 -86°; C6-O7-C8-F9 -55°, 0.023

## CNc1cnc(Oc2ccccc2)cc1SC

1: C1-N2-C3-C4 -11°; N5-C6-O7-C8 -18°; C6-O7-C8-C9 -52°; C14-C15-S16-C17 9°, 0.000
2: C1-N2-C3-C4 -17°; N5-C6-O7-C8 -17°; C6-O7-C8-C9 130°; C14-C15-S16-C17 -110°, 0.019
3: C1-N2-C3-C4 -17°; N5-C6-O7-C8 12°; C6-O7-C8-C9 -119°; C14-C15-S16-C17 -111°, 0.019
4: C1-N2-C3-C4 -17°; N5-C6-O7-C8 -19°; C6-O7-C8-C9 127°; C14-C15-S16-C17 -110°, 0.019